Vibrations, computed (gas phase, harmonic)

N#Cc1ccc([C@H](O)/C=C/C(=O)[C@@H]2CO2)cc1, C13H11NO3:

Harmonic vibrations (cm^-1): 17, 23, 38, 79, 92, 104, 127, 143, 186, 226, 246, 263, 292, 300, 319, 348, 406, 477, 494, 511, 549, 566, 588, 638, 668, 691, 749, 761, 832, 853, 859, 865, 879, 905, 928, 953, 977, 991, 996, 1022, 1040, 1098, 1122, 1140, 1160, 1171, 1195, 1198, 1216, 1224, 1238, 1260, 1288, 1312, 1327, 1350, 1370, 1400, 1413, 1444, 1527, 1544, 1615, 1658, 1688, 1749, 2281, 2996, 3114, 3169, 3175, 3182, 3194, 3211, 3212, 3214, 3220, 3838
Zero-point energy: 133.7 kcal/mol
Entropy at 298.15 K (vibrations below 60 cm^-1 counted as 60): 531.8 J/(mol K)
Rotational constants (GHz): 1.083, 0.182, 0.176

N#Cc1ccc([C@H](O)/C=C\C(=O)[C@@H]2CO2)cc1, C13H11NO3:

Harmonic vibrations (cm^-1): 20, 32, 46, 74, 92, 120, 143, 168, 176, 221, 251, 283, 338, 371, 390, 406, 460, 482, 502, 526, 555, 566, 608, 649, 654, 712, 725, 767, 801, 824, 853, 865, 881, 899, 912, 970, 977, 998, 1004, 1031, 1041, 1097, 1108, 1135, 1161, 1169, 1195, 1218, 1230, 1234, 1245, 1254, 1266, 1316, 1329, 1346, 1399, 1430, 1438, 1456, 1529, 1549, 1613, 1655, 1663, 1725, 2281, 3001, 3116, 3160, 3172, 3174, 3200, 3204, 3209, 3217, 3230, 3734
Zero-point energy: 134.2 kcal/mol
Entropy at 298.15 K (vibrations below 60 cm^-1 counted as 60): 522.0 J/(mol K)
Rotational constants (GHz): 1.725, 0.166, 0.156

C/C=C/[C@H]1CCO[C@@]1(SC)N(C)C, C10H19NOS:

Harmonic vibrations (cm^-1): 54, 65, 100, 120, 124, 129, 146, 198, 207, 212, 224, 236, 241, 273, 292, 306, 357, 382, 420, 444, 481, 536, 576, 714, 737, 793, 801, 831, 870, 929, 949, 960, 967, 985, 991, 1007, 1046, 1067, 1070, 1077, 1107, 1118, 1150, 1156, 1178, 1186, 1240, 1246, 1267, 1274, 1290, 1326, 1329, 1342, 1350, 1378, 1395, 1419, 1437, 1468, 1481, 1490, 1493, 1495, 1498, 1501, 1508, 1509, 1526, 1527, 1726, 2975, 2986, 3031, 3044, 3050, 3076, 3084, 3091, 3091, 3092, 3113, 3114, 3130, 3138, 3142, 3144, 3145, 3150, 3156
Zero-point energy: 176.0 kcal/mol
Entropy at 298.15 K (vibrations below 60 cm^-1 counted as 60): 512.1 J/(mol K)
Rotational constants (GHz): 1.083, 0.523, 0.437

C/C=C\[C@H]1CCO[C@]1(SC)N(C)C, C10H19NOS:

Harmonic vibrations (cm^-1): 31, 40, 55, 99, 122, 132, 146, 181, 204, 207, 232, 243, 245, 293, 302, 362, 381, 405, 448, 455, 518, 535, 580, 626, 706, 735, 748, 860, 911, 930, 945, 963, 979, 983, 1006, 1014, 1053, 1059, 1062, 1074, 1096, 1112, 1138, 1150, 1172, 1187, 1209, 1245, 1267, 1279, 1304, 1312, 1327, 1349, 1364, 1391, 1416, 1435, 1448, 1466, 1470, 1488, 1489, 1493, 1497, 1500, 1508, 1512, 1529, 1532, 1713, 2974, 2982, 3026, 3034, 3058, 3061, 3072, 3089, 3090, 3093, 3108, 3126, 3129, 3145, 3148, 3153, 3155, 3163, 3169
Zero-point energy: 175.9 kcal/mol
Entropy at 298.15 K (vibrations below 60 cm^-1 counted as 60): 515.7 J/(mol K)
Rotational constants (GHz): 0.945, 0.560, 0.506

CS(=O)(=O)/N=C/C=C/[C@H]1CO1, C6H9NO3S:

Harmonic vibrations (cm^-1): 33, 72, 77, 88, 186, 198, 212, 238, 263, 321, 336, 413, 468, 476, 527, 539, 578, 772, 815, 837, 866, 875, 957, 982, 986, 995, 1037, 1096, 1144, 1164, 1177, 1188, 1216, 1256, 1276, 1319, 1358, 1368, 1388, 1434, 1461, 1466, 1528, 1649, 1703, 3069, 3084, 3113, 3149, 3162, 3175, 3187, 3187, 3212
Zero-point energy: 95.3 kcal/mol
Entropy at 298.15 K (vibrations below 60 cm^-1 counted as 60): 449.0 J/(mol K)
Rotational constants (GHz): 3.516, 0.299, 0.299

CS(=O)(=O)/N=C/C=C\[C@H]1CO1, C6H9NO3S:

Harmonic vibrations (cm^-1): 30, 58, 74, 101, 175, 198, 214, 273, 285, 326, 349, 375, 460, 506, 542, 563, 624, 778, 802, 828, 854, 862, 947, 982, 986, 1008, 1031, 1059, 1097, 1160, 1168, 1186, 1202, 1266, 1282, 1350, 1358, 1385, 1401, 1461, 1462, 1465, 1526, 1638, 1692, 3069, 3105, 3113, 3167, 3173, 3176, 3188, 3200, 3212
Zero-point energy: 95.5 kcal/mol
Entropy at 298.15 K (vibrations below 60 cm^-1 counted as 60): 447.8 J/(mol K)
Rotational constants (GHz): 2.649, 0.363, 0.351